# Conformers, computed (isolated molecules, atoms numbered as in the SMILES, hydrogens last, from a machine-learned potential, ±0.1 kcal/mol)

## CN(C)c1cccc(NCC(N)=O)c1

conformer  shape                                                                                                relative energy (kcal/mol)
1          C1-N2-C4-C5 -16°; C7-C8-N9-C10 -162°; C8-N9-C10-C11 -83°; N9-C10-C11-N12 -25°; C10-C11-N12-H27 175°  0.00
2          C1-N2-C4-C5 164°; C7-C8-N9-C10 -21°; C8-N9-C10-C11 85°; N9-C10-C11-N12 20°; C10-C11-N12-H27 -175°    0.75
3          C1-N2-C4-C5 -19°; C7-C8-N9-C10 -21°; C8-N9-C10-C11 85°; N9-C10-C11-N12 21°; C10-C11-N12-H27 -12°     0.77
4          C1-N2-C4-C5 17°; C7-C8-N9-C10 -166°; C8-N9-C10-C11 63°; N9-C10-C11-N12 17°; C10-C11-N12-H27 -22°     1.64

## COc1ccc(CCOC(C)=O)cc1

conformer  shape                                                                                        relative energy (kcal/mol)
1          C1-O2-C3-C4 1°; C5-C6-C7-C8 85°; C6-C7-C8-O9 178°; C7-C8-O9-C10 81°; C8-O9-C10-C11 -179°     0.00
2          C1-O2-C3-C4 179°; C5-C6-C7-C8 84°; C6-C7-C8-O9 178°; C7-C8-O9-C10 82°; C8-O9-C10-C11 -178°   0.04
3          C1-O2-C3-C4 180°; C5-C6-C7-C8 -78°; C6-C7-C8-O9 -53°; C7-C8-O9-C10 -76°; C8-O9-C10-C11 178°  0.40
4          C1-O2-C3-C4 0°; C5-C6-C7-C8 90°; C6-C7-C8-O9 65°; C7-C8-O9-C10 -175°; C8-O9-C10-C11 178°     0.50
5          C1-O2-C3-C4 -2°; C5-C6-C7-C8 83°; C6-C7-C8-O9 64°; C7-C8-O9-C10 -173°; C8-O9-C10-C11 179°    0.53

## COCN(CCl)c1cc(NC(C)=O)ncn1

conformer  shape                                                                                       relative energy (kcal/mol)
1          C1-O2-C3-N4 72°; O2-C3-N4-C5 74°; C3-N4-C5-Cl6 86°; C3-N4-C7-C8 -164°; C8-C9-N10-C11 -5°    0.00
2          C1-O2-C3-N4 72°; O2-C3-N4-C5 73°; C3-N4-C5-Cl6 87°; C3-N4-C7-C8 -166°; C8-C9-N10-C11 -8°    0.01
3          C1-O2-C3-N4 -65°; O2-C3-N4-C5 121°; C3-N4-C5-Cl6 75°; C3-N4-C7-C8 13°; C8-C9-N10-C11 -4°    0.88
4          C1-O2-C3-N4 -178°; O2-C3-N4-C5 77°; C3-N4-C5-Cl6 91°; C3-N4-C7-C8 -170°; C8-C9-N10-C11 -6°  2.19

## CC(C)[C@@H](C)S(=O)(=O)[C@@]12CCC[C@@]1(C)CO[C@@H](/C=N/O)C2

conformer  shape                                                                                                                                                                                               relative energy (kcal/mol)
1          C1-C2-C4-C5 73°; C2-C4-S6-O7 -76°; C4-S6-C9-C10 88°; O16-C17-C18-N19 -167°; C18-N19-O20-H46 -174°; S6 on C9 axial; C10 on C9 equatorial; C12 on C13 equatorial; C14 on C13 axial; C18 on C17 axial  0.00
2          C1-C2-C4-C5 69°; C2-C4-S6-O7 30°; C4-S6-C9-C10 128°; O16-C17-C18-N19 132°; C18-N19-O20-H46 180°                                                                                                     1.24
3          C1-C2-C4-C5 161°; C2-C4-S6-O7 54°; C4-S6-C9-C10 95°; O16-C17-C18-N19 -132°; C18-N19-O20-H46 -177°; S6 on C9 axial; C10 on C9 equatorial; C12 on C13 equatorial; C14 on C13 axial; C18 on C17 axial  1.92
4          C1-C2-C4-C5 157°; C2-C4-S6-O7 37°; C4-S6-C9-C10 122°; O16-C17-C18-N19 133°; C18-N19-O20-H46 -180°                                                                                                   2.50
5          C1-C2-C4-C5 68°; C2-C4-S6-O7 30°; C4-S6-C9-C10 -176°; O16-C17-C18-N19 141°; C18-N19-O20-H46 179°                                                                                                    3.16

## CC(C)[C@@H](C)S(=O)(=O)[C@@]12CCC[C@]1(C)CO[C@@H](/C=N\O)C2

conformer  shape                                                                                                                                                                                                     relative energy (kcal/mol)
1          C1-C2-C4-C5 159°; C2-C4-S6-O7 13°; C4-S6-C9-C10 55°; O16-C17-C18-N19 -162°; C18-N19-O20-H46 177°; S6 on C9 equatorial; C10 on C9 axial; C12 on C13 equatorial; C14 on C13 axial; C18 on C17 equatorial    0.00
2          C1-C2-C4-C5 162°; C2-C4-S6-O7 19°; C4-S6-C9-C10 54°; O16-C17-C18-N19 -162°; C18-N19-O20-H46 177°; S6 on C9 equatorial; C10 on C9 axial; C12 on C13 equatorial; C14 on C13 axial; C18 on C17 equatorial    0.15
3          C1-C2-C4-C5 -41°; C2-C4-S6-O7 -41°; C4-S6-C9-C10 -68°; O16-C17-C18-N19 -160°; C18-N19-O20-H46 179°; S6 on C9 equatorial; C10 on C9 axial; C12 on C13 equatorial; C14 on C13 axial; C18 on C17 equatorial  1.91
4          C1-C2-C4-C5 -45°; C2-C4-S6-O7 -73°; C4-S6-C9-C10 69°; O16-C17-C18-N19 -158°; C18-N19-O20-H46 176°                                                                                                         2.46
5          C1-C2-C4-C5 36°; C2-C4-S6-O7 21°; C4-S6-C9-C10 -51°; O16-C17-C18-N19 -160°; C18-N19-O20-H46 179°; S6 on C9 equatorial; C10 on C9 axial; C12 on C13 equatorial; C14 on C13 axial; C18 on C17 equatorial    3.41

## C=C[C@@H]1CCC[C@@H](Cl)O1

conformer  shape                                                    relative energy (kcal/mol)
1          C1-C2-C3-C4 119°; C2 on C3 equatorial; Cl8 on C7 axial   0.00
2          C1-C2-C3-C4 -114°; C2 on C3 equatorial; Cl8 on C7 axial  0.12
3          C1-C2-C3-C4 125°                                         4.43
4          C1-C2-C3-C4 143°; C2 on C3 axial; Cl8 on C7 equatorial   4.65
5          C1-C2-C3-C4 -121°; C2 on C3 axial; Cl8 on C7 equatorial  5.77